Reaction enthalpies from bond strengths (computed, gas phase, 298.15 K, bond dissociation enthalpies in kcal/mol, from a machine-learned potential, ±0.5 kcal/mol)

CN=Cc1ccncc1 + Cl → CN=Cc1ccnc(Cl)c1 + [H][H]: ΔH 13.3 kcal/mol
  broken: C-H in CN=Cc1ccncc1 107.3, Cl-H in Cl 103.0
  formed: C-Cl in CN=Cc1ccnc(Cl)c1 92.9, H-H in [H][H] 104.1